## Conformers (computed, gas phase, atoms numbered as in the SMILES, hydrogens last, from a machine-learned potential, ±0.1 kcal/mol)

### CSCNS(=O)(=O)CS

conformer: shape | energy above the lowest (kcal/mol)
1: C1-S2-C3-N4 68°; S2-C3-N4-S5 -109°; C3-N4-S5-O6 10°; N4-S5-C8-S9 61°; S5-C8-S9-H18 65° | 0.00
2: C1-S2-C3-N4 68°; S2-C3-N4-S5 -173°; C3-N4-S5-O6 -142°; N4-S5-C8-S9 -62°; S5-C8-S9-H18 -64° | 1.14
3: C1-S2-C3-N4 -67°; S2-C3-N4-S5 135°; C3-N4-S5-O6 153°; N4-S5-C8-S9 -61°; S5-C8-S9-H18 -59° | 1.57
4: C1-S2-C3-N4 67°; S2-C3-N4-S5 -177°; C3-N4-S5-O6 -6°; N4-S5-C8-S9 -56°; S5-C8-S9-H18 78° | 2.49

### CSCS(=O)(=O)NCBr

1: C1-S2-C3-S4 -81°; S2-C3-S4-O5 54°; C3-S4-N7-C8 105°; S4-N7-C8-Br9 87° | 0.00
2: C1-S2-C3-S4 80°; S2-C3-S4-O5 -170°; C3-S4-N7-C8 -68°; S4-N7-C8-Br9 98° | 0.27
3: C1-S2-C3-S4 -82°; S2-C3-S4-O5 56°; C3-S4-N7-C8 -133°; S4-N7-C8-Br9 -79° | 0.54
4: C1-S2-C3-S4 -104°; S2-C3-S4-O5 166°; C3-S4-N7-C8 -104°; S4-N7-C8-Br9 136° | 2.11

### CSCS(=O)(=O)NCC(C)(C)C

1: C1-S2-C3-S4 -80°; S2-C3-S4-O5 58°; C3-S4-N7-C8 -63°; S4-N7-C8-C9 -154°; N7-C8-C9-C10 62° | 0.00
2: C1-S2-C3-S4 81°; S2-C3-S4-O5 -55°; C3-S4-N7-C8 98°; S4-N7-C8-C9 -128°; N7-C8-C9-C10 61° | 1.09
3: C1-S2-C3-S4 -80°; S2-C3-S4-O5 -174°; C3-S4-N7-C8 102°; S4-N7-C8-C9 -164°; N7-C8-C9-C10 -60° | 1.20
4: C1-S2-C3-S4 -81°; S2-C3-S4-O5 62°; C3-S4-N7-C8 -95°; S4-N7-C8-C9 151°; N7-C8-C9-C10 178° | 3.05

### CSCS(=O)(=O)NCCc1ccccc1

1: C1-S2-C3-S4 -79°; S2-C3-S4-O5 60°; C3-S4-N7-C8 -64°; S4-N7-C8-C9 -172°; N7-C8-C9-C10 -60° | 0.00
2: C1-S2-C3-S4 -79°; S2-C3-S4-O5 59°; C3-S4-N7-C8 -63°; S4-N7-C8-C9 -161°; N7-C8-C9-C10 -179° | 1.23
3: C1-S2-C3-S4 -94°; S2-C3-S4-O5 168°; C3-S4-N7-C8 -108°; S4-N7-C8-C9 -81°; N7-C8-C9-C10 -57° | 1.51
4: C1-S2-C3-S4 -80°; S2-C3-S4-O5 -173°; C3-S4-N7-C8 104°; S4-N7-C8-C9 83°; N7-C8-C9-C10 -176° | 1.52
5: C1-S2-C3-S4 79°; S2-C3-S4-O5 171°; C3-S4-N7-C8 -100°; S4-N7-C8-C9 141°; N7-C8-C9-C10 -177° | 1.96

### CSCS(=O)(=O)NCF

1: C1-S2-C3-S4 -81°; S2-C3-S4-O5 -171°; C3-S4-N7-C8 -75°; S4-N7-C8-F9 74° | 0.00
2: C1-S2-C3-S4 -82°; S2-C3-S4-O5 65°; C3-S4-N7-C8 -74°; S4-N7-C8-F9 78° | 2.51
3: C1-S2-C3-S4 -80°; S2-C3-S4-O5 67°; C3-S4-N7-C8 74°; S4-N7-C8-F9 -78° | 2.60
4: C1-S2-C3-S4 -81°; S2-C3-S4-O5 173°; C3-S4-N7-C8 69°; S4-N7-C8-F9 -91° | 2.87

### CSCS(=O)(=O)NCN

1: C1-S2-C3-S4 79°; S2-C3-S4-O5 173°; C3-S4-N7-C8 -98°; S4-N7-C8-N9 116°; N7-C8-N9-H18 -59° | 0.00
2: C1-S2-C3-S4 80°; S2-C3-S4-O5 170°; C3-S4-N7-C8 66°; S4-N7-C8-N9 146°; N7-C8-N9-H18 64° | 0.46
3: C1-S2-C3-S4 -79°; S2-C3-S4-O5 59°; C3-S4-N7-C8 -66°; S4-N7-C8-N9 -165°; N7-C8-N9-H18 72° | 1.25
4: C1-S2-C3-S4 96°; S2-C3-S4-O5 -167°; C3-S4-N7-C8 107°; S4-N7-C8-N9 -174°; N7-C8-N9-H18 -67° | 3.52